# Calculated proton affinities (isolated molecules, 298.15 K, from a machine-learned potential, ±2 kJ/mol)

## C#CCCCNC(C)=O

ion formed: atom, proton affinity (kJ/mol)
C#CCCCNC(C)=[OH+]: O, 915.2

## N#Cc1ccc2nc(C3CC3)[nH]c2c1

N#Cc1ccc2[nH+]c(C3CC3)[nH]c2c1: N, 934.9
[NH+]#Cc1ccc2nc(C3CC3)[nH]c2c1: N, 849.0

## FC(F)C1(NOC(F)(F)F)CCOC1N=Cc1cnsn1

FC(F)C1(NOC(F)(F)F)CCOC1[NH+]=Cc1cnsn1: N, 909.6
FC(F)C1([NH2+]OC(F)(F)F)CCOC1N=Cc1cnsn1: N, 845.0
FC(F)C1(NOC(F)(F)F)CCOC1N=Cc1cns[nH+]1: N, 837.3
FC(F)C1(NOC(F)(F)F)CCOC1N=Cc1c[nH+]sn1: N, 835.3
FC(F)C1(NOC(F)(F)F)CC[OH+]C1N=Cc1cnsn1: O, 828.0

## CCc1cccc(C(=O)O)c1

CCc1cccc(C(O)=[OH+])c1: O, 834.7

## O=CC(=O)Cc1ccccc1

O=CC(=[OH+])Cc1ccccc1: O, 804.6
O=C(C=[OH+])Cc1ccccc1: O, 779.2